**Effects of one substituent (computed, gas phase, 298.15 K, from a machine-learned potential, ±0.02 eV)**

Bond dissociation enthalpy:

| substituent | molecule | product | bond dissociation enthalpy (eV) |
| --- | --- | --- | --- |
| allyl | C=CCc1ccc(C#CC)[nH]1 | C=CCc1c[c]c(C#CC)[nH]1 + [H] | 5.193 |
| aminomethyl | CC#Cc1ccc(CN)[nH]1 | CC#Cc1[c]cc(CN)[nH]1 + [H] | 5.191 |
| chloro | CC#Cc1ccc(Cl)[nH]1 | CC#Cc1[c]cc(Cl)[nH]1 + [H] | 5.206 |
| H | CC#Cc1ccc[nH]1 | CC#Cc1[c]cc[nH]1 + [H] | 5.201 |
| isopropyl | CC#Cc1ccc(C(C)C)[nH]1 | CC#Cc1[c]cc(C(C)C)[nH]1 + [H] | 5.194 |
| cyanomethyl | CC#Cc1ccc(CC#N)[nH]1 | CC#Cc1[c]cc(CC#N)[nH]1 + [H] | 5.211 |

| substituent | molecule | product | bond dissociation enthalpy (eV) |
| --- | --- | --- | --- |
| 4-methylphenyl | CCC(C)c1ccc(C)cc1 | CC[C](C)c1ccc(C)cc1 + [H] | 3.787 |
| bromo | CCC(C)Br | CC[C](C)Br + [H] | 4.228 |
| chloro | CCC(C)Cl | CC[C](C)Cl + [H] | 4.188 |
| benzyl | CCC(C)Cc1ccccc1 | CC[C](C)Cc1ccccc1 + [H] | 4.215 |
| propynyl | CC#CC(C)CC | CC#C[C](C)CC + [H] | 3.765 |
| tert-butyl | CCC(C)C(C)(C)C | CC[C](C)C(C)(C)C + [H] | 4.178 |
| dimethylphosphino | CCC(C)P(C)C | CC[C](C)P(C)C + [H] | 4.062 |
| acetamido | CCC(C)NC(C)=O | CC[C](C)NC(C)=O + [H] | 4.108 |
| trifluoromethoxy | CCC(C)OC(F)(F)F | CC[C](C)OC(F)(F)F + [H] | 4.307 |
| fluoromethyl | CCC(C)CF | CC[C](C)CF + [H] | 4.216 |
| trimethylsilyl | CCC(C)[Si](C)(C)C | CC[C](C)[Si](C)(C)C + [H] | 4.059 |
| methoxymethyl | CCC(C)COC | CC[C](C)COC + [H] | 4.236 |
| carbamoyl | CCC(C)C(N)=O | CC[C](C)C(N)=O + [H] | 3.995 |
| phenyl | CCC(C)c1ccccc1 | CC[C](C)c1ccccc1 + [H] | 3.792 |
| 2-hydroxyethyl | CCC(C)CCO | CC[C](C)CCO + [H] | 4.167 |
| propargyl | C#CCC(C)CC | C#CC[C](C)CC + [H] | 4.254 |
| methoxy | CCC(C)OC | CC[C](C)OC + [H] | 4.138 |
| fluoro | CCC(C)F | CC[C](C)F + [H] | 4.264 |
| methylsulfonyl | CCC(C)S(C)(=O)=O | CC[C](C)S(C)(=O)=O + [H] | 4.189 |
| methyl | CCC(C)C | CC[C](C)C + [H] | 4.202 |
| 4-nitrophenyl | CCC(C)c1ccc([N+](=O)[O-])cc1 | CC[C](C)c1ccc([N+](=O)[O-])cc1 + [H] | 3.734 |
| 4-cyanophenyl | CCC(C)c1ccc(C#N)cc1 | CC[C](C)c1ccc(C#N)cc1 + [H] | 3.742 |
| methylthio | CCC(C)SC | CC[C](C)SC + [H] | 3.992 |
| trifluoromethyl | CCC(C)C(F)(F)F | CC[C](C)C(F)(F)F + [H] | 4.292 |
| 2-furyl | CCC(C)c1ccco1 | CC[C](C)c1ccco1 + [H] | 3.631 |
| hydroxymethyl | CCC(C)CO | CC[C](C)CO + [H] | 4.213 |
| ethynyl | C#CC(C)CC | C#C[C](C)CC + [H] | 3.767 |
| acetyl | CCC(C)C(C)=O | CC[C](C)C(C)=O + [H] | 3.843 |
| acetoxy | CCC(C)OC(C)=O | CC[C](C)OC(C)=O + [H] | 4.320 |
| difluoromethyl | CCC(C)C(F)F | CC[C](C)C(F)F + [H] | 4.256 |
| methoxycarbonyl | CCC(C)C(=O)OC | CC[C](C)C(=O)OC + [H] | 3.948 |
| allyl | C=CCC(C)CC | C=CC[C](C)CC + [H] | 4.221 |
| cyanomethyl | CCC(C)CC#N | CC[C](C)CC#N + [H] | 4.265 |
| dimethylamino | CCC(C)N(C)C | CC[C](C)N(C)C + [H] | 3.981 |
| amino | CCC(C)N | CC[C](C)N + [H] | 3.960 |
| chloromethyl | CCC(C)CCl | CC[C](C)CCl + [H] | 4.123 |
| 2-oxopropyl | CCC(C)CC(C)=O | CC[C](C)CC(C)=O + [H] | 4.203 |
| formyl | CCC(C)C=O | CC[C](C)C=O + [H] | 3.735 |
| mercapto | CCC(C)S | CC[C](C)S + [H] | 4.037 |
| carboxy | CCC(C)C(=O)O | CC[C](C)C(=O)O + [H] | 3.920 |

Hydration of the carbonyl group with O:

| substituent | molecule | product | reaction enthalpy (eV) |
| --- | --- | --- | --- |
| dimethylamino | CN(C)CC(=O)CCl | CN(C)CC(O)(O)CCl | -0.447 |
| amino | NCC(=O)CCl | NCC(O)(O)CCl | -0.493 |
| cyano | N#CCC(=O)CCl | N#CCC(O)(O)CCl | -0.440 |
| carboxy | O=C(O)CC(=O)CCl | O=C(O)CC(O)(O)CCl | -0.448 |
| acetamido | CC(=O)NCC(=O)CCl | CC(=O)NCC(O)(O)CCl | -0.462 |
| methyl | CCC(=O)CCl | CCC(O)(O)CCl | -0.323 |
| H | CC(=O)CCl | CC(O)(O)CCl | -0.347 |
| chloro | O=C(CCl)CCl | OC(O)(CCl)CCl | -0.435 |
| aminomethyl | NCCC(=O)CCl | NCCC(O)(O)CCl | -0.345 |
| phenyl | O=C(CCl)Cc1ccccc1 | OC(O)(CCl)Cc1ccccc1 | -0.385 |
| bromo | O=C(CCl)CBr | OC(O)(CCl)CBr | -0.418 |
| isopropyl | CC(C)CC(=O)CCl | CC(C)CC(O)(O)CCl | -0.256 |
| ethyl | CCCC(=O)CCl | CCCC(O)(O)CCl | -0.324 |
| tert-butyl | CC(C)(C)CC(=O)CCl | CC(C)(C)CC(O)(O)CCl | -0.230 |
| vinyl | C=CCC(=O)CCl | C=CCC(O)(O)CCl | -0.422 |
| hydroxy | O=C(CO)CCl | OCC(O)(O)CCl | -0.366 |
| ethynyl | C#CCC(=O)CCl | C#CCC(O)(O)CCl | -0.410 |
| benzyl | O=C(CCl)CCc1ccccc1 | OC(O)(CCl)CCc1ccccc1 | -0.313 |
| hydroxymethyl | O=C(CCl)CCO | OCCC(O)(O)CCl | -0.357 |
| fluoro | O=C(CF)CCl | OC(O)(CF)CCl | -0.432 |
| dihydroxyboryl | O=C(CCl)CB(O)O | OB(O)CC(O)(O)CCl | -0.317 |
| acetoxy | CC(=O)OCC(=O)CCl | CC(=O)OCC(O)(O)CCl | -0.416 |
| carbamoyl | NC(=O)CC(=O)CCl | NC(=O)CC(O)(O)CCl | -0.496 |
| mercapto | O=C(CS)CCl | OC(O)(CS)CCl | -0.462 |
| methoxycarbonyl | COC(=O)CC(=O)CCl | COC(=O)CC(O)(O)CCl | -0.449 |
| trifluoromethyl | O=C(CCl)CC(F)(F)F | OC(O)(CCl)CC(F)(F)F | -0.374 |
| cyclopropyl | O=C(CCl)CC1CC1 | OC(O)(CCl)CC1CC1 | -0.391 |
| methylsulfonyl | CS(=O)(=O)CC(=O)CCl | CS(=O)(=O)CC(O)(O)CCl | -0.465 |
| 2-thienyl | O=C(CCl)Cc1cccs1 | OC(O)(CCl)Cc1cccs1 | -0.384 |
| methoxy | COCC(=O)CCl | COCC(O)(O)CCl | -0.423 |
| nitro | O=C(CCl)C[N+](=O)[O-] | O=[N+]([O-])CC(O)(O)CCl | -0.503 |
| methylthio | CSCC(=O)CCl | CSCC(O)(O)CCl | -0.404 |